Computed positions (Å), displacements from the relaxed shape (Å), forces (eV/Å, ±0.009) and work on the way back, half of force times distance (eV), distorted molecules. Atoms in the order of the SMILES, hydrogens last

**N[C@H]1CCC=C1c1ccccc1**

Positions:
N1 2.451 -0.344 -0.492
C2 1.535 0.864 0.251
C3 1.899 2.085 -0.342
C4 0.612 2.935 -0.368
C5 -0.460 1.833 -0.317
C6 0.003 0.684 -0.037
C7 -0.644 -0.541 0.209
C8 -1.761 -0.832 -0.581
C9 -2.623 -1.979 -0.591
C10 -2.271 -2.751 0.324
C11 -1.133 -2.533 1.224
C12 -0.402 -1.387 1.161
H13 2.165 -0.455 -1.300
H14 1.985 -1.241 -0.100
H15 1.760 0.751 1.400
H16 2.880 2.592 0.129
H17 2.226 1.946 -1.443
H18 0.513 3.621 0.592
H19 0.531 3.666 -1.310
H20 -1.320 2.128 -0.563
H21 -1.981 -0.053 -1.452
H22 -3.308 -2.054 -1.191
H23 -2.685 -3.875 0.484
H24 -0.773 -3.389 1.889
H25 0.488 -1.395 1.739

Displacements:
N1 0.054 -0.046 -0.121
C2 -0.043 0.118 0.017
C3 -0.061 -0.040 -0.018
C4 -0.055 -0.018 -0.046
C5 -0.058 -0.063 0.022
C6 -0.076 -0.002 -0.012
C7 0.053 0.010 0.084
C8 0.040 -0.015 0.110
C9 -0.081 0.001 -0.062
C10 -0.080 0.153 -0.126
C11 -0.041 0.124 -0.039
C12 -0.053 0.106 0.061
H13 -0.049 -0.124 0.067
H14 -0.156 -0.034 -0.094
H15 -0.003 0.042 0.088
H16 0.104 0.008 -0.099
H17 -0.071 -0.037 -0.091
H18 -0.068 0.061 0.007
H19 -0.073 0.026 -0.143
H20 0.127 0.013 -0.052
H21 0.083 0.057 0.014
H22 0.082 0.116 -0.019
H23 0.079 -0.063 -0.087
H24 0.039 -0.021 -0.138
H25 -0.007 -0.091 -0.011

Forces:
N1 0.589 0.557 12.703
C2 0.432 -6.308 1.160
C3 3.437 4.628 -2.290
C4 -0.245 2.013 0.291
C5 5.415 3.069 -0.111
C6 4.410 -1.364 1.709
C7 -3.961 1.993 -4.251
C8 -1.509 2.593 -4.035
C9 7.011 7.398 1.976
C10 2.748 -9.648 8.041
C11 -1.410 -2.362 -0.062
C12 1.887 -4.173 3.382
H13 -3.572 -0.186 -10.515
H14 1.357 1.617 -0.126
H15 -0.310 0.172 -2.213
H16 -2.384 -0.964 -0.807
H17 -0.613 -0.078 1.628
H18 0.164 -1.247 -1.839
H19 0.117 -1.642 2.049
H20 -7.139 1.687 -1.567
H21 0.513 -1.568 1.929
H22 -7.135 -0.925 -6.319
H23 0.483 2.784 -0.530
H24 -0.899 1.398 -0.907
H25 0.612 0.557 0.703

Work:
N1 0.765
C2 0.372
C3 0.177
C4 0.018
C5 0.255
C6 0.176
C7 0.274
C8 0.272
C9 0.342
C10 1.355
C11 0.116
C12 0.168
H13 0.253
H14 0.127
H15 0.093
H16 0.088
H17 0.051
H18 0.050
H19 0.172
H20 0.402
H21 0.010
H22 0.286
H23 0.046
H24 -0.030
H25 0.031

Sum of the work: 5.868 eV. Energy above the relaxed shape: 5.711 eV

**N/C=C(/c1ccc([N+](=O)[O-])cc1)C1CC1**

Positions:
N1 0.941 2.674 -2.177
C2 0.928 1.854 -1.165
C3 0.079 0.755 -0.985
C4 0.151 0.096 0.391
C5 1.405 -0.092 1.224
C6 1.396 -0.766 2.295
C7 0.248 -1.164 2.905
N8 0.340 -1.742 4.152
O9 -0.683 -2.274 4.571
O10 1.516 -2.079 4.630
C11 -0.889 -1.079 2.155
C12 -0.981 -0.395 0.915
C13 -1.033 0.644 -1.723
C14 -1.403 -0.792 -2.203
C15 -0.735 0.008 -3.083
H16 1.728 3.084 -2.566
H17 0.482 2.346 -3.069
H18 1.856 2.088 -0.408
H19 2.309 0.230 0.730
H20 2.291 -0.931 2.848
H21 -1.807 -1.377 2.676
H22 -1.902 -0.080 0.539
H23 -1.802 1.269 -1.737
H24 -2.513 -0.962 -2.305
H25 -0.785 -1.634 -1.714
H26 -1.333 0.486 -4.056
H27 0.162 -0.152 -3.436

Displacements:
N1 0.015 0.018 0.053
C2 -0.066 0.017 -0.040
C3 -0.019 -0.116 -0.156
C4 -0.032 -0.042 -0.050
C5 -0.002 -0.006 0.134
C6 -0.074 -0.017 -0.008
C7 -0.046 0.048 0.031
N8 -0.011 0.177 -0.001
O9 0.018 0.044 -0.060
O10 0.066 -0.009 -0.040
C11 0.046 -0.046 -0.101
C12 -0.001 -0.031 -0.128
C13 0.012 0.019 0.030
C14 0.010 -0.012 -0.071
C15 0.028 -0.100 0.067
H16 -0.054 -0.014 -0.053
H17 0.123 0.022 -0.077
H18 0.062 0.010 0.029
H19 -0.018 -0.009 0.106
H20 -0.119 -0.005 0.046
H21 0.020 0.034 -0.053
H22 0.032 0.138 -0.018
H23 0.069 -0.056 -0.051
H24 -0.055 0.054 -0.046
H25 0.028 -0.062 -0.006
H26 0.039 0.011 -0.092
H27 -0.106 -0.055 -0.039

Forces:
N1 -2.760 0.704 -4.925
C2 2.754 -2.833 4.091
C3 5.926 2.899 6.193
C4 3.222 0.884 -0.636
C5 -1.848 3.083 -8.132
C6 2.168 -1.367 4.753
C7 -0.481 0.607 -2.139
N8 2.048 -4.647 2.017
O9 -0.149 0.754 0.833
O10 -2.906 1.866 -1.018
C11 -2.695 0.501 1.222
C12 0.475 -1.123 2.470
C13 -0.960 -4.931 -4.595
C14 -2.261 -3.391 3.921
C15 -4.631 5.168 -5.223
H16 2.223 1.030 0.554
H17 -0.277 0.174 1.759
H18 -2.621 -0.826 -1.634
H19 0.211 0.017 0.229
H20 0.673 -0.084 0.197
H21 0.262 0.001 -0.491
H22 -1.415 -0.333 -0.685
H23 -3.002 2.744 0.163
H24 1.530 -0.082 0.070
H25 -1.375 1.360 -0.696
H26 1.110 -1.259 2.604
H27 4.780 -0.917 -0.902

Work:
N1 0.145
C2 0.197
C3 0.707
C4 0.054
C5 0.552
C6 0.088
C7 0.008
N8 0.424
O9 0.010
O10 0.084
C11 0.135
C12 0.141
C13 0.122
C14 0.130
C15 0.498
H16 0.082
H17 0.083
H18 0.109
H19 -0.010
H20 0.035
H21 -0.016
H22 0.039
H23 0.185
H24 0.046
H25 0.059
H26 0.105
H27 0.211

Sum of the work: 4.222 eV. Energy above the relaxed shape: 4.198 eV